## Reaction energies, calculated (gas phase, 298.15 K, from a machine-learned potential, ±3 kJ/mol)

reaction: type; heat of reaction (kJ/mol); ΔG (kJ/mol)
- O=S(=O)(O)OCCC(Br)CCl -> O=S(=O)(O)OCC=CCCl + hydrogen bromide, Br: reverse of the addition of hydrogen bromide to the C=C bond; 73.8; 28.4
- CC=CCCl + COS(=O)(=O)O -> O=S(=O)(O)OCC=CCCl + methane, C: reverse of the exchange of groups with methane; -21.0; -6.6
- O=[N+]([O-])C1CCC=CO1 + water, O -> O=[N+]([O-])C1CCCC(O)O1: reverse of the loss of water; -59.1; -9.2
- O=[N+]([O-])C1CCCC(O)(Cl)O1 + hydrogen chloride, Cl -> O=[N+]([O-])C1CCCC(O)O1 + chlorine, ClCl: reverse of the chlorination of a saturated carbon; 136.1; 134.6
- acetic acid, CC(=O)O + CS(=O)(=O)C1CCN(N)CC1 -> CC(=O)NN1CCC(S(C)(=O)=O)CC1 + water, O: reverse of the hydrolysis of the C(=O)-N bond; -14.3; -8.3
- CS(=O)(=O)C1CCN(NC(=O)CCl)CC1 + hydrogen chloride, Cl -> CC(=O)NN1CCC(S(C)(=O)=O)CC1 + chlorine, ClCl: reverse of the chlorination of a saturated carbon; 109.2; 103.6
- NCc1nccc(Cl)c1C(N)=O + hydrogen chloride, Cl -> NCc1ncccc1C(N)=O + chlorine, ClCl: reverse of the chlorination of the aromatic ring; 106.7; 104.5
- ammonia, N + NCc1ncccc1C(=O)O -> NCc1ncccc1C(N)=O + water, O: reverse of the hydrolysis of the C(=O)-N bond; -8.7; -10.3